Calculated conformers (gas phase, atoms numbered as in the SMILES, hydrogens last, machine-learned potential, ±0.4 kJ/mol)

C=C(/C=C\[S@](C)=O)[S@@](C)=O:

| conformer | shape | relative energy (kJ/mol) |
| --- | --- | --- |
| 1 | C1-C2-C3-C4 46°; C3-C4-S5-C6 -115°; C1-C2-S8-C9 -111° | 0.0 |
| 2 | C1-C2-C3-C4 -127°; C3-C4-S5-C6 -119°; C1-C2-S8-C9 -112° | 5.6 |

C=C[C@H](O/C=C/C(C)C)C1CCC1:

| conformer | shape | relative energy (kJ/mol) |
| --- | --- | --- |
| 1 | C1-C2-C3-O4 9°; C2-C3-O4-C5 81°; C3-O4-C5-C6 -7°; C5-C6-C7-C8 -118°; C2-C3-C10-C11 176° | 0.0 |
| 2 | C1-C2-C3-O4 -126°; C2-C3-O4-C5 71°; C3-O4-C5-C6 -163°; C5-C6-C7-C8 -120°; C2-C3-C10-C11 -173° | 3.4 |
| 3 | C1-C2-C3-O4 -124°; C2-C3-O4-C5 71°; C3-O4-C5-C6 -163°; C5-C6-C7-C8 -120°; C2-C3-C10-C11 67° | 3.8 |
| 4 | C1-C2-C3-O4 9°; C2-C3-O4-C5 76°; C3-O4-C5-C6 176°; C5-C6-C7-C8 -3°; C2-C3-C10-C11 70° | 4.7 |
| 5 | C1-C2-C3-O4 -126°; C2-C3-O4-C5 71°; C3-O4-C5-C6 169°; C5-C6-C7-C8 -119°; C2-C3-C10-C11 -74° | 5.5 |

C=C[C@H](O/C=C\C(C)C)C1CCC1:

| conformer | shape | relative energy (kJ/mol) |
| --- | --- | --- |
| 1 | C1-C2-C3-O4 8°; C2-C3-O4-C5 78°; C3-O4-C5-C6 -167°; C5-C6-C7-C8 -113°; C2-C3-C10-C11 176° | 0.0 |
| 2 | C1-C2-C3-O4 -126°; C2-C3-O4-C5 70°; C3-O4-C5-C6 168°; C5-C6-C7-C8 139°; C2-C3-C10-C11 -69° | 1.7 |
| 3 | C1-C2-C3-O4 6°; C2-C3-O4-C5 79°; C3-O4-C5-C6 -169°; C5-C6-C7-C8 -110°; C2-C3-C10-C11 174° | 2.1 |
| 4 | C1-C2-C3-O4 7°; C2-C3-O4-C5 78°; C3-O4-C5-C6 -176°; C5-C6-C7-C8 -63°; C2-C3-C10-C11 177° | 4.1 |
| 5 | C1-C2-C3-O4 4°; C2-C3-O4-C5 163°; C3-O4-C5-C6 151°; C5-C6-C7-C8 -119°; C2-C3-C10-C11 -52° | 7.1 |

NCC1(Br)CCC1:

| conformer | shape | relative energy (kJ/mol) |
| --- | --- | --- |
| 1 | H8-N1-C2-C3 59°; N1-C2-C3-Br4 61° | 0.0 |
| 2 | H8-N1-C2-C3 -66°; N1-C2-C3-Br4 66° | 0.4 |

COC[C@H](C(=O)O)C(F)(F)F:

| conformer | shape | relative energy (kJ/mol) |
| --- | --- | --- |
| 1 | C1-O2-C3-C4 174°; O2-C3-C4-C5 -67°; C3-C4-C5-O6 -43°; C4-C5-O7-H18 179°; C3-C4-C8-F9 -66° | 0.0 |
| 2 | C1-O2-C3-C4 175°; O2-C3-C4-C5 -58°; C3-C4-C5-O6 130°; C4-C5-O7-H18 180°; C3-C4-C8-F9 -65° | 3.1 |
| 3 | C1-O2-C3-C4 -78°; O2-C3-C4-C5 -63°; C3-C4-C5-O6 -54°; C4-C5-O7-H18 -179°; C3-C4-C8-F9 -67° | 6.4 |
| 4 | C1-O2-C3-C4 176°; O2-C3-C4-C5 -69°; C3-C4-C5-O6 -133°; C4-C5-O7-H18 -6°; C3-C4-C8-F9 -55°; hydrogen bond O7-H···O2 1.79 Å | 7.5 |
| 5 | C1-O2-C3-C4 -177°; O2-C3-C4-C5 -173°; C3-C4-C5-O6 -41°; C4-C5-O7-H18 179°; C3-C4-C8-F9 165° | 7.6 |

COc1ccc([P@H]CC(C)(C)C)cc1:

| conformer | shape | relative energy (kJ/mol) |
| --- | --- | --- |
| 1 | C1-O2-C3-C4 1°; C5-C6-P7-C8 -125°; C6-P7-C8-C9 93°; P7-C8-C9-C10 -56° | 0.0 |
| 2 | C1-O2-C3-C4 1°; C5-C6-P7-C8 -111°; C6-P7-C8-C9 -178°; P7-C8-C9-C10 178° | 0.4 |
| 3 | C1-O2-C3-C4 -1°; C5-C6-P7-C8 75°; C6-P7-C8-C9 179°; P7-C8-C9-C10 57° | 0.9 |
| 4 | C1-O2-C3-C4 -1°; C5-C6-P7-C8 54°; C6-P7-C8-C9 93°; P7-C8-C9-C10 -56° | 1.0 |
| 5 | C1-O2-C3-C4 1°; C5-C6-P7-C8 82°; C6-P7-C8-C9 179°; P7-C8-C9-C10 -63° | 1.1 |